# Calculated bond dissociation enthalpies of COCC(=O)C(O)OC(F)(F)F (gas phase, 298.15 K, from a machine-learned potential, ±0.5 kcal/mol)

bond	radicals formed	bond dissociation enthalpy (kcal/mol)
C-O	methyl radical, [CH3] + [O]CC(=O)C(O)OC(F)(F)F	85.2
C-O	methoxy radical, C[O] + [CH2]C(=O)C(O)OC(F)(F)F	77.3
C-C	[CH2]OC + O=[C]C(O)OC(F)(F)F	84.6
C-C	COC[C]=O + O[CH]OC(F)(F)F	82.0
C-O	COCC(=O)[CH]OC(F)(F)F + hydroxyl radical, [OH]	91.8
C-O	COCC(=O)[CH]O + [O]C(F)(F)F	81.4
C-O	COCC(=O)C([O])O + F[C](F)F	99.6
C-F	COCC(=O)C(O)O[C](F)F + fluorine atom, [F]	128.0
C-H	[CH2]OCC(=O)C(O)OC(F)(F)F + hydrogen atom, [H]	97.6
C-H	CO[CH]C(=O)C(O)OC(F)(F)F + hydrogen atom, [H]	82.4
C-H	COCC(=O)[C](O)OC(F)(F)F + hydrogen atom, [H]	86.4
O-H	COCC(=O)C([O])OC(F)(F)F + hydrogen atom, [H]	106.7